**Calculated conformers (gas phase, atoms numbered as in the SMILES, hydrogens last, from a machine-learned potential, ±0.004 eV)**

NCC[C@@H]1CCCC[C@@](/C=N/O)(C(F)(F)F)C1:

conformer  shape                                                                                             relative energy (eV)
1          H18-N1-C2-C3 166°; N1-C2-C3-C4 63°; C2-C3-C4-C5 -169°; C8-C9-C10-N11 -112°; C10-N11-O12-H34 179°  0.000
2          H18-N1-C2-C3 179°; N1-C2-C3-C4 178°; C2-C3-C4-C5 61°; C8-C9-C10-N11 -112°; C10-N11-O12-H34 179°   0.052
3          H18-N1-C2-C3 -59°; N1-C2-C3-C4 178°; C2-C3-C4-C5 62°; C8-C9-C10-N11 -109°; C10-N11-O12-H34 178°   0.055
4          H18-N1-C2-C3 -61°; N1-C2-C3-C4 -177°; C2-C3-C4-C5 -67°; C8-C9-C10-N11 4°; C10-N11-O12-H34 -179°   0.058
5          H18-N1-C2-C3 63°; N1-C2-C3-C4 175°; C2-C3-C4-C5 62°; C8-C9-C10-N11 4°; C10-N11-O12-H34 -179°      0.069

NCC[C@@H]1CCCC[C@](/C=N\O)(C(F)(F)F)C1:

conformer  shape                                                                                               relative energy (eV)
1          H18-N1-C2-C3 175°; N1-C2-C3-C4 52°; C2-C3-C4-C5 -178°; C8-C9-C10-N11 -41°; C10-N11-O12-H34 -179°    0.000
2          H18-N1-C2-C3 174°; N1-C2-C3-C4 -64°; C2-C3-C4-C5 -72°; C8-C9-C10-N11 -36°; C10-N11-O12-H34 180°     0.049
3          H18-N1-C2-C3 -179°; N1-C2-C3-C4 -179°; C2-C3-C4-C5 -71°; C8-C9-C10-N11 73°; C10-N11-O12-H34 -180°   0.053
4          H18-N1-C2-C3 -178°; N1-C2-C3-C4 -177°; C2-C3-C4-C5 -66°; C8-C9-C10-N11 -37°; C10-N11-O12-H34 -179°  0.058

CSc1c(N)ncc(OC(=O)c2ncn[nH]2)c1Cl:

conformer  shape                                                                                           relative energy (eV)
1          C1-S2-C3-C4 81°; C3-C4-N5-H22 24°; C7-C8-O9-C10 -104°; C8-O9-C10-O11 3°; O9-C10-C12-N13 1°      0.000
2          C1-S2-C3-C4 -95°; C3-C4-N5-H22 -165°; C7-C8-O9-C10 105°; C8-O9-C10-O11 -3°; O9-C10-C12-N13 0°   0.001
3          C1-S2-C3-C4 79°; C3-C4-N5-H22 25°; C7-C8-O9-C10 104°; C8-O9-C10-O11 -3°; O9-C10-C12-N13 0°      0.004
4          C1-S2-C3-C4 106°; C3-C4-N5-H22 -15°; C7-C8-O9-C10 104°; C8-O9-C10-O11 -3°; O9-C10-C12-N13 -1°   0.020
5          C1-S2-C3-C4 86°; C3-C4-N5-H22 165°; C7-C8-O9-C10 -104°; C8-O9-C10-O11 6°; O9-C10-C12-N13 -176°  0.050

C=C/C=C/[C@@H]1C[C@H]1CCl:

conformer  shape                                                  relative energy (eV)
1          C1-C2-C3-C4 179°; C3-C4-C5-C6 -19°; C6-C7-C8-Cl9 149°  0.000
2          C1-C2-C3-C4 180°; C3-C4-C5-C6 -18°; C6-C7-C8-Cl9 -81°  0.011
3          C1-C2-C3-C4 -180°; C3-C4-C5-C6 98°; C6-C7-C8-Cl9 152°  0.013
4          C1-C2-C3-C4 180°; C3-C4-C5-C6 90°; C6-C7-C8-Cl9 -81°   0.019
5          C1-C2-C3-C4 -179°; C3-C4-C5-C6 34°; C6-C7-C8-Cl9 -82°  0.027

C=C/C=C\[C@@H]1C[C@@H]1CCl:

conformer  shape                                                    relative energy (eV)
1          C1-C2-C3-C4 -179°; C3-C4-C5-C6 -55°; C6-C7-C8-Cl9 -154°  0.000
2          C1-C2-C3-C4 -180°; C3-C4-C5-C6 150°; C6-C7-C8-Cl9 85°    0.017
3          C1-C2-C3-C4 179°; C3-C4-C5-C6 -51°; C6-C7-C8-Cl9 82°     0.035
4          C1-C2-C3-C4 -39°; C3-C4-C5-C6 -168°; C6-C7-C8-Cl9 -154°  0.082

C=C/C=C\[C@@H]1C[C@H]1CCl:

conformer  shape                                                    relative energy (eV)
1          C1-C2-C3-C4 -179°; C3-C4-C5-C6 -148°; C6-C7-C8-Cl9 -82°  0.000
2          C1-C2-C3-C4 180°; C3-C4-C5-C6 -148°; C6-C7-C8-Cl9 150°   0.004
3          C1-C2-C3-C4 -180°; C3-C4-C5-C6 -54°; C6-C7-C8-Cl9 150°   0.066
4          C1-C2-C3-C4 -179°; C3-C4-C5-C6 -77°; C6-C7-C8-Cl9 -82°   0.083
5          C1-C2-C3-C4 -180°; C3-C4-C5-C6 151°; C6-C7-C8-Cl9 36°    0.104